## Computed tautomeric equilibria (gas phase, 298.15 K, machine-learned potential, ±3 kJ/mol)

| tautomer A | tautomer B | ΔH (A to B) (kJ/mol) | ΔG (A to B) (kJ/mol) | B at equilibrium (%) |
| --- | --- | --- | --- | --- |
| CP(C)c1nccc(C#CCN=O)n1 | CP(C)c1nccc(C#CC=NO)n1 | -69 | -67 | >99 |